Reaction thermochemistry, calculated (gas phase, 298.15 K, from a machine-learned potential, ±0.04 eV)

| reaction | type | reaction enthalpy (eV) | Gibbs energy of reaction (eV) | log10 K |
| --- | --- | --- | --- | --- |
| c1n[nH]cc1OC1CCCC2CNCNC21 + ClCl (chlorine) = ClC1CCC(Oc2cn[nH]c2)C2NCNCC12 + Cl (hydrogen chloride) | chlorination of a saturated carbon | -1.467 | -1.435 | 24.3 |
| c1n[nH]cc1OC1CCCC2CNCNC21 + ClCl (chlorine) = ClC1NCC2CCCC(Oc3cn[nH]c3)C2N1 + Cl (hydrogen chloride) | chlorination of a saturated carbon | -1.749 | -1.742 | 29.4 |
| c1n[nH]cc1OC1CCCC2CNCNC21 + O[N+](=O)[O-] (nitric acid) = O=[N+]([O-])c1[nH]ncc1OC1CCCC2CNCNC21 + O (water) | nitration of the aromatic ring with nitric acid | -1.126 | -1.039 | 17.6 |
| c1n[nH]cc1OC1CCCC2CNCNC21 + ClCl (chlorine) = Clc1n[nH]cc1OC1CCCC2CNCNC21 + Cl (hydrogen chloride) | chlorination of the aromatic ring | -1.297 | -1.267 | 21.4 |
| c1n[nH]cc1OC1CCCC2CNCNC21 + ClCl (chlorine) = Clc1[nH]ncc1OC1CCCC2CNCNC21 + Cl (hydrogen chloride) | chlorination of the aromatic ring | -0.995 | -0.963 | 16.3 |
| c1n[nH]cc1OC1CCCC2CNCNC21 + O[N+](=O)[O-] (nitric acid) = O=[N+]([O-])c1n[nH]cc1OC1CCCC2CNCNC21 + O (water) | nitration of the aromatic ring with nitric acid | -1.188 | -1.113 | 18.8 |
| c1nc(CCC2CCCC3CCNCC3C2)ns1 + ClCl (chlorine) = ClC1C(CCc2ncsn2)CCCC2CCNCC21 + Cl (hydrogen chloride) | chlorination of a saturated carbon | -1.245 | -1.218 | 20.6 |
| c1nc(CCC2CCCC3CCNCC3C2)ns1 + ClCl (chlorine) = Clc1nc(CCC2CCCC3CCNCC3C2)ns1 + Cl (hydrogen chloride) | chlorination of the aromatic ring | -1.045 | -1.009 | 17.1 |
| c1nc(CCC2CCCC3CCNCC3C2)ns1 + ClCl (chlorine) = ClC1CCC(CCc2ncsn2)CC2CNCCC12 + Cl (hydrogen chloride) | chlorination of a saturated carbon | -1.392 | -1.356 | 22.9 |
| c1nc(CCC2CCCC3CCNCC3C2)ns1 + C (methane) = CC1CCCC2CCNCC2C1 + CCc1ncsn1 | exchange of groups with methane | 0.120 | -0.023 | 0.4 |
| c1nc(CCC2CCCC3CCNCC3C2)ns1 + O[N+](=O)[O-] (nitric acid) = O=[N+]([O-])c1nc(CCC2CCCC3CCNCC3C2)ns1 + O (water) | nitration of the aromatic ring with nitric acid | -0.864 | -0.786 | 13.3 |
| c1nc(CCC2CCCNCC2)c[nH]1 + ClCl (chlorine) = ClC(CC1CCCNCC1)c1c[nH]cn1 + Cl (hydrogen chloride) | chlorination of a saturated carbon | -1.369 | -1.335 | 22.6 |
| c1nc(CCC2CCCNCC2)c[nH]1 + C (methane) = CC1CCCNCC1 + CCc1c[nH]cn1 | exchange of groups with methane | 0.089 | -0.037 | 0.6 |
| c1nc(CCC2CCCNCC2)c[nH]1 + C (methane) = CCC1CCCNCC1 + Cc1c[nH]cn1 | exchange of groups with methane | 0.122 | -0.006 | 0.1 |
| c1nc(CCC2CCCNCC2)c[nH]1 + O[N+](=O)[O-] (nitric acid) = O=[N+]([O-])c1[nH]cnc1CCC1CCCNCC1 + O (water) | nitration of the aromatic ring with nitric acid | -1.345 | -1.246 | 21.1 |
| c1nc(CCC2CCCNCC2)c[nH]1 + ClCl (chlorine) = ClC1CCC(CCc2c[nH]cn2)CCN1 + Cl (hydrogen chloride) | chlorination of a saturated carbon | -1.702 | -1.671 | 28.3 |
| c1nc(CCC2CCCNCC2)c[nH]1 + ClCl (chlorine) = Clc1[nH]cnc1CCC1CCCNCC1 + Cl (hydrogen chloride) | chlorination of the aromatic ring | -1.192 | -1.151 | 19.5 |
| c1nc(CCC2CCCNCC2)c[nH]1 + ClCl (chlorine) = Clc1nc(CCC2CCCNCC2)c[nH]1 + Cl (hydrogen chloride) | chlorination of the aromatic ring | -1.210 | -1.173 | 19.8 |
| c1nc(CCC2CCCNCC2)c[nH]1 + O[N+](=O)[O-] (nitric acid) = O=[N+]([O-])c1nc(CCC2CCCNCC2)c[nH]1 + O (water) | nitration of the aromatic ring with nitric acid | -1.180 | -1.100 | 18.6 |
| c1nc(CCCc2nnns2)co1 + O[N+](=O)[O-] (nitric acid) = O=[N+]([O-])c1ocnc1CCCc1nnns1 + O (water) | nitration of the aromatic ring with nitric acid | -0.999 | -0.918 | 15.5 |
| c1nc(CCCc2nnns2)co1 + C (methane) = CCCc1nnns1 + Cc1cocn1 | exchange of groups with methane | 0.178 | 0.036 | -0.6 |
| c1nc(CCCc2nnns2)co1 + ClCl (chlorine) = ClC(Cc1cocn1)Cc1nnns1 + Cl (hydrogen chloride) | chlorination of a saturated carbon | -1.327 | -1.303 | 22.0 |
| c1nc(CCCc2nnns2)co1 + ClCl (chlorine) = ClC(CCc1cocn1)c1nnns1 + Cl (hydrogen chloride) | chlorination of a saturated carbon | -1.172 | -1.144 | 19.3 |
| c1nc(CCCc2nnns2)co1 + C (methane) = CCCc1cocn1 + Cc1nnns1 | exchange of groups with methane | 0.190 | 0.024 | -0.4 |
| c1nc(CCCc2nnns2)co1 + ClCl (chlorine) = Clc1ocnc1CCCc1nnns1 + Cl (hydrogen chloride) | chlorination of the aromatic ring | -1.108 | -1.078 | 18.2 |
| c1nc(CCCc2nnns2)co1 + O[N+](=O)[O-] (nitric acid) = O=[N+]([O-])c1nc(CCCc2nnns2)co1 + O (water) | nitration of the aromatic ring with nitric acid | -0.852 | -0.791 | 13.4 |
| c1nc(CCCc2nnns2)co1 + ClCl (chlorine) = Clc1nc(CCCc2nnns2)co1 + Cl (hydrogen chloride) | chlorination of the aromatic ring | -1.125 | -1.100 | 18.6 |